Effects of one substituent, calculated (gas phase, 298.15 K, machine-learned potential, ±0.6 kcal/mol):

Bond dissociation enthalpy:

substituent: molecule | product | bond dissociation enthalpy (kcal/mol)
tert-butyl: CC(C)(C)c1ccc2cccc(Cl)c2c1 | CC(C)(C)c1ccc2c[c]cc(Cl)c2c1 + [H] | 113.1
methyl: Cc1ccc2cccc(Cl)c2c1 | Cc1ccc2c[c]cc(Cl)c2c1 + [H] | 113.1
methoxycarbonyl: COC(=O)c1ccc2cccc(Cl)c2c1 | COC(=O)c1ccc2c[c]cc(Cl)c2c1 + [H] | 113.1
benzyl: Clc1cccc2ccc(Cc3ccccc3)cc12 | Clc1c[c]cc2ccc(Cc3ccccc3)cc12 + [H] | 113.1
ethyl: CCc1ccc2cccc(Cl)c2c1 | CCc1ccc2c[c]cc(Cl)c2c1 + [H] | 113.1
cyclopropyl: Clc1cccc2ccc(C3CC3)cc12 | Clc1c[c]cc2ccc(C3CC3)cc12 + [H] | 113.1
vinyl: C=Cc1ccc2cccc(Cl)c2c1 | C=Cc1ccc2c[c]cc(Cl)c2c1 + [H] | 113.1
carboxy: O=C(O)c1ccc2cccc(Cl)c2c1 | O=C(O)c1ccc2c[c]cc(Cl)c2c1 + [H] | 113.1
acetyl: CC(=O)c1ccc2cccc(Cl)c2c1 | CC(=O)c1ccc2c[c]cc(Cl)c2c1 + [H] | 113.1
ethynyl: C#Cc1ccc2cccc(Cl)c2c1 | C#Cc1ccc2c[c]cc(Cl)c2c1 + [H] | 113.1
carbamoyl: NC(=O)c1ccc2cccc(Cl)c2c1 | NC(=O)c1ccc2c[c]cc(Cl)c2c1 + [H] | 113.2
trifluoromethyl: FC(F)(F)c1ccc2cccc(Cl)c2c1 | FC(F)(F)c1ccc2c[c]cc(Cl)c2c1 + [H] | 113.2
methylthio: CSc1ccc2cccc(Cl)c2c1 | CSc1ccc2c[c]cc(Cl)c2c1 + [H] | 113.2
acetamido: CC(=O)Nc1ccc2cccc(Cl)c2c1 | CC(=O)Nc1ccc2c[c]cc(Cl)c2c1 + [H] | 113.2
mercapto: Sc1ccc2cccc(Cl)c2c1 | Sc1ccc2c[c]cc(Cl)c2c1 + [H] | 113.3
chloro: Clc1ccc2cccc(Cl)c2c1 | Clc1ccc2c[c]cc(Cl)c2c1 + [H] | 113.3
amino: Nc1ccc2cccc(Cl)c2c1 | Nc1ccc2c[c]cc(Cl)c2c1 + [H] | 113.3
methoxy: COc1ccc2cccc(Cl)c2c1 | COc1ccc2c[c]cc(Cl)c2c1 + [H] | 113.3
fluoro: Fc1ccc2cccc(Cl)c2c1 | Fc1ccc2c[c]cc(Cl)c2c1 + [H] | 113.3
hydroxy: Oc1ccc2cccc(Cl)c2c1 | Oc1ccc2c[c]cc(Cl)c2c1 + [H] | 113.3

Deprotonation enthalpy:

substituent: molecule | product | deprotonation enthalpy (kcal/mol)
chloromethyl: NC(=O)CBCCl | NC(=O)[CH-]BCCl | 335.9
H: BCC(N)=O | B[CH-]C(N)=O | 337.9
benzyl: NC(=O)CBCc1ccccc1 | NC(=O)[CH-]BCc1ccccc1 | 339.3
isopropyl: CC(C)BCC(N)=O | CC(C)B[CH-]C(N)=O | 341.0
cyclobutyl: NC(=O)CBC1CCC1 | NC(=O)[CH-]BC1CCC1 | 341.3
methyl: CBCC(N)=O | CB[CH-]C(N)=O | 346.1

Oxime formation with NO:

substituent: molecule | product | reaction enthalpy (kcal/mol)
benzyl: C=CCC(=O)c1cccc(Cc2ccccc2)c1 | C=CCC(=NO)c1cccc(Cc2ccccc2)c1 + O | -11.5
nitro: C=CCC(=O)c1cccc([N+](=O)[O-])c1 | C=CCC(=NO)c1cccc([N+](=O)[O-])c1 + O | -11.5
cyano: C=CCC(=O)c1cccc(C#N)c1 | C=CCC(=NO)c1cccc(C#N)c1 + O | -11.4
trifluoromethyl: C=CCC(=O)c1cccc(C(F)(F)F)c1 | C=CCC(=NO)c1cccc(C(F)(F)F)c1 + O | -11.3
acetoxy: C=CCC(=O)c1cccc(OC(C)=O)c1 | C=CCC(=NO)c1cccc(OC(C)=O)c1 + O | -11.1
methylsulfonyl: C=CCC(=O)c1cccc(S(C)(=O)=O)c1 | C=CCC(=NO)c1cccc(S(C)(=O)=O)c1 + O | -10.9
fluoro: C=CCC(=O)c1cccc(F)c1 | C=CCC(=NO)c1cccc(F)c1 + O | -10.8
ethynyl: C#Cc1cccc(C(=O)CC=C)c1 | C#Cc1cccc(C(CC=C)=NO)c1 + O | -10.7
phenyl: C=CCC(=O)c1cccc(-c2ccccc2)c1 | C=CCC(=NO)c1cccc(-c2ccccc2)c1 + O | -10.7
hydroxymethyl: C=CCC(=O)c1cccc(CO)c1 | C=CCC(=NO)c1cccc(CO)c1 + O | -10.6
mercapto: C=CCC(=O)c1cccc(S)c1 | C=CCC(=NO)c1cccc(S)c1 + O | -10.6
vinyl: C=CCC(=O)c1cccc(C=C)c1 | C=CCC(=NO)c1cccc(C=C)c1 + O | -10.5
H: C=CCC(=O)c1ccccc1 | C=CCC(=NO)c1ccccc1 + O | -10.5
isopropyl: C=CCC(=O)c1cccc(C(C)C)c1 | C=CCC(=NO)c1cccc(C(C)C)c1 + O | -10.4
aminomethyl: C=CCC(=O)c1cccc(CN)c1 | C=CCC(=NO)c1cccc(CN)c1 + O | -10.4
hydroxy: C=CCC(=O)c1cccc(O)c1 | C=CCC(=NO)c1cccc(O)c1 + O | -10.2
acetamido: C=CCC(=O)c1cccc(NC(C)=O)c1 | C=CCC(=NO)c1cccc(NC(C)=O)c1 + O | -10.2
methoxy: C=CCC(=O)c1cccc(OC)c1 | C=CCC(=NO)c1cccc(OC)c1 + O | -10.1
dimethylamino: C=CCC(=O)c1cccc(N(C)C)c1 | C=CCC(=NO)c1cccc(N(C)C)c1 + O | -10.0
cyclopropyl: C=CCC(=O)c1cccc(C2CC2)c1 | C=CCC(=NO)c1cccc(C2CC2)c1 + O | -7.1